# Conformers, computed (isolated molecules, atoms numbered as in the SMILES, hydrogens last, ±0.4 kJ/mol)

## NC(=O)[C@@H]1CCN(C(F)(F)F)C(=O)C1

conformer: shape, energy above the lowest (kJ/mol)
- 1: H15-N1-C2-O3 0°; N1-C2-C4-C5 122°; C6-N7-C8-F9 -88°, 0.0
- 2: H15-N1-C2-O3 2°; N1-C2-C4-C5 -119°; C6-N7-C8-F9 94°, 1.3
- 3: H15-N1-C2-O3 170°; N1-C2-C4-C5 -93°; C6-N7-C8-F9 146°, 2.7

## CN(C)c1cccc(NCN)c1

- 1: C1-N2-C4-C5 162°; C7-C8-N9-C10 -158°; C8-N9-C10-N11 61°; N9-C10-N11-H25 62°, 0.0
- 2: C1-N2-C4-C5 -18°; C7-C8-N9-C10 25°; C8-N9-C10-N11 61°; N9-C10-N11-H25 62°, 0.4
- 3: C1-N2-C4-C5 135°; C7-C8-N9-C10 28°; C8-N9-C10-N11 60°; N9-C10-N11-H25 -57°, 2.6
- 4: C1-N2-C4-C5 163°; C7-C8-N9-C10 -169°; C8-N9-C10-N11 -85°; N9-C10-N11-H25 -57°, 3.6
- 5: C1-N2-C4-C5 -18°; C7-C8-N9-C10 24°; C8-N9-C10-N11 67°; N9-C10-N11-H25 -67°, 5.3

## CC[C@@]1(O[C@@H]2CCCO2)C[C@@](C)(B(O)O)Cc2nccnc21

- 1: C1-C2-C3-O4 -66°; C2-C3-O4-C5 -46°; C3-O4-C5-C6 -158°; C10-C11-B13-O14 -64°; C11-B13-O14-H40 -180°, 0.0
- 2: C1-C2-C3-O4 -55°; C2-C3-O4-C5 -54°; C3-O4-C5-C6 -121°; C10-C11-B13-O14 136°; C11-B13-O14-H40 177°, 1.8

## CCO[C@@]1(NC(=O)[C@@H]2C[C@@H]2OC)C[C@@H]2[C@@H](S[C@H](S)O[C@@H]2Cl)[C@@H](F)C1

- 1: C1-C2-O3-C4 -160°; C2-O3-C4-N5 -166°; O3-C4-N5-C6 -175°; C4-N5-C6-O7 11°; N5-C6-C8-C9 165°; O3 on C4 equatorial; N5 on C4 axial; C20 on C14 equatorial; S16 on C15 axial; F23 on C22 equatorial; C13 on C14 axial; C22 on C15 equatorial; S18 on C17 equatorial; Cl21 on C20 equatorial, 0.0
- 2: C1-C2-O3-C4 -173°; C2-O3-C4-N5 66°; O3-C4-N5-C6 -99°; C4-N5-C6-O7 4°; N5-C6-C8-C9 163°, 6.6
- 3: C1-C2-O3-C4 166°; C2-O3-C4-N5 -74°; O3-C4-N5-C6 -172°; C4-N5-C6-O7 -8°; N5-C6-C8-C9 42°; hydrogen bond N5-H···O11 2.00 Å, 12.7
- 4: C1-C2-O3-C4 -161°; C2-O3-C4-N5 72°; O3-C4-N5-C6 -179°; C4-N5-C6-O7 3°; N5-C6-C8-C9 62°; hydrogen bond N5-H···O11 1.91 Å, 18.9
- 5: C1-C2-O3-C4 -164°; C2-O3-C4-N5 -175°; O3-C4-N5-C6 87°; C4-N5-C6-O7 26°; N5-C6-C8-C9 68°; hydrogen bond N5-H···O11 1.89 Å, 28.7